## Enthalpies of homolysis, computed (isolated molecules, 298.15 K, machine-learned potential, ±0.6 kcal/mol)

### CC(=O)OCSCc1ccccc1

| bond | radicals formed | enthalpy of homolysis (kcal/mol) |
| --- | --- | --- |
| C-S | CC(=O)OC[S] + [CH2]c1ccccc1 | 63.1 |
| C-S | [CH2]OC(C)=O + [S]Cc1ccccc1 | 75.1 |
| C-O | CC([O])=O + [CH2]SCc1ccccc1 | 82.1 |
| C-H | CC(=O)OCS[CH]c1ccccc1 + [H] | 85.3 |
| C-C | [CH3] + O=[C]OCSCc1ccccc1 | 94.5 |
| C-H | CC(=O)O[CH]SCc1ccccc1 + [H] | 95.6 |
| C-O | C[C]=O + [O]CSCc1ccccc1 | 97.5 |
| C-C | [CH2]SCOC(C)=O + [c]1ccccc1 | 97.8 |
| C-H | [CH2]C(=O)OCSCc1ccccc1 + [H] | 99.4 |
| C-H | CC(=O)OCSCc1c[c]ccc1 + [H] | 112.5 |
| C-H | CC(=O)OCSCc1cc[c]cc1 + [H] | 112.9 |
| C-H | CC(=O)OCSCc1[c]cccc1 + [H] | 113.1 |

### CC#CC(C(=O)O)C(=O)O

| bond | radicals formed | enthalpy of homolysis (kcal/mol) |
| --- | --- | --- |
| C-C | CC#C[CH]C(=O)O + O=[C]O | 70.4 |
| C-H | CC#C[C](C(=O)O)C(=O)O + [H] | 79.3 |
| C-H | [CH2]C#CC(C(=O)O)C(=O)O + [H] | 92.0 |
| C-O | CC#CC([C]=O)C(=O)O + [OH] | 108.7 |
| O-H | CC#CC(C([O])=O)C(=O)O + [H] | 110.5 |
| C-C | [C]#CC + O=C(O)[CH]C(=O)O | 111.4 |
| C-C | [CH3] + [C]#CC(C(=O)O)C(=O)O | 127.6 |

### COC(CC(F)F)(OC)C1CCC1

| bond | radicals formed | enthalpy of homolysis (kcal/mol) |
| --- | --- | --- |
| C-O | [CH3] + COC([O])(CC(F)F)C1CCC1 | 83.0 |
| C-C | CO[C](CC(F)F)OC + [CH]1CCC1 | 87.9 |
| C-O | C[O] + CO[C](CC(F)F)C1CCC1 | 88.0 |
| C-C | CO[C](OC)C1CCC1 + [CH2]C(F)F | 88.7 |
| C-H | [CH2]OC(CC(F)F)(OC)C1CCC1 + [H] | 96.1 |
| C-C | [CH2]C(OC)(OC)C1CCC1 + F[CH]F | 96.2 |
| C-H | COC(CC(F)F)(OC)[C]1CCC1 + [H] | 98.9 |
| C-H | COC(CC(F)F)(OC)C1C[CH]C1 + [H] | 100.3 |
| C-H | COC(CC(F)F)(OC)C1[CH]CC1 + [H] | 100.7 |
| C-H | COC([CH]C(F)F)(OC)C1CCC1 + [H] | 101.6 |
| C-H | COC(C[C](F)F)(OC)C1CCC1 + [H] | 102.3 |
| C-F | COC(C[CH]F)(OC)C1CCC1 + [F] | 120.8 |

### CS(=O)(=O)c1cccc(C(=O)C[N+](=O)[O-])c1

| bond | radicals formed | enthalpy of homolysis (kcal/mol) |
| --- | --- | --- |
| C-N | [CH2]C(=O)c1cccc(S(C)(=O)=O)c1 + O=[N+][O-] | 50.5 |
| C-S | [CH3] + O=C(C[N+](=O)[O-])c1cccc([S](=O)=O)c1 | 73.0 |
| C-C | CS(=O)(=O)c1cccc([C]=O)c1 + [CH2][N+](=O)[O-] | 80.7 |
| C-S | C[S](=O)=O + O=C(C[N+](=O)[O-])c1c[c]ccc1 | 82.7 |
| C-H | CS(=O)(=O)c1cccc(C(=O)[CH][N+](=O)[O-])c1 + [H] | 97.3 |
| C-C | CS(=O)(=O)c1c[c]ccc1 + O=[C]C[N+](=O)[O-] | 99.0 |
| C-H | [CH2]S(=O)(=O)c1cccc(C(=O)C[N+](=O)[O-])c1 + [H] | 104.5 |
| C-H | CS(=O)(=O)c1[c]c(C(=O)C[N+](=O)[O-])ccc1 + [H] | 113.1 |
| C-H | CS(=O)(=O)c1cc[c]c(C(=O)C[N+](=O)[O-])c1 + [H] | 113.4 |
| C-H | CS(=O)(=O)c1c[c]cc(C(=O)C[N+](=O)[O-])c1 + [H] | 113.6 |
| C-H | CS(=O)(=O)c1[c]ccc(C(=O)C[N+](=O)[O-])c1 + [H] | 115.2 |

### CSc1cc(OC(C)=O)cc(C(=O)O)c1

| bond | radicals formed | enthalpy of homolysis (kcal/mol) |
| --- | --- | --- |
| C-S | [CH3] + CC(=O)Oc1cc([S])cc(C(=O)O)c1 | 68.9 |
| C-O | CSc1cc([O])cc(C(=O)O)c1 + C[C]=O | 77.0 |
| C-S | C[S] + CC(=O)Oc1c[c]cc(C(=O)O)c1 | 87.0 |
| C-H | [CH2]Sc1cc(OC(C)=O)cc(C(=O)O)c1 + [H] | 94.2 |
| C-C | CSc1cc(O[C]=O)cc(C(=O)O)c1 + [CH3] | 95.4 |
| C-H | [CH2]C(=O)Oc1cc(SC)cc(C(=O)O)c1 + [H] | 98.5 |
| C-O | CSc1c[c]cc(C(=O)O)c1 + CC([O])=O | 99.7 |
| C-C | CSc1c[c]cc(OC(C)=O)c1 + O=[C]O | 106.8 |
| C-O | CSc1cc([C]=O)cc(OC(C)=O)c1 + [OH] | 109.7 |
| O-H | CSc1cc(OC(C)=O)cc(C([O])=O)c1 + [H] | 109.8 |
| C-H | CSc1[c]c(OC(C)=O)cc(C(=O)O)c1 + [H] | 112.2 |
| C-H | CSc1[c]c(C(=O)O)cc(OC(C)=O)c1 + [H] | 114.9 |
| C-H | CSc1cc(OC(C)=O)[c]c(C(=O)O)c1 + [H] | 115.5 |

### C=CCC=COCC=C

| bond | radicals formed | enthalpy of homolysis (kcal/mol) |
| --- | --- | --- |
| C-O | C=CCC=C[O] + [CH2]C=C | 47.1 |
| C-H | C=C[CH]C=COCC=C + [H] | 76.9 |
| C-H | C=C[CH]OC=CCC=C + [H] | 82.5 |
| C-C | [CH]=C + [CH2]C=COCC=C | 84.6 |
| C-C | [CH2]C=C + [CH]=COCC=C | 86.8 |
| C-C | [CH2]OC=CCC=C + [CH]=C | 98.4 |
| C-O | [CH]=CCC=C + C=CC[O] | 100.5 |
| C-H | C=[C]CC=COCC=C + [H] | 108.0 |
| C-H | C=[C]COC=CCC=C + [H] | 109.0 |
| C-H | C=CCC=[C]OCC=C + [H] | 109.3 |
| C-H | C=CC[C]=COCC=C + [H] | 110.1 |
| C-H | [CH]=CCC=COCC=C + [H] | 111.2 |
| C-H | [CH]=CCOC=CCC=C + [H] | 111.5 |

### COC(=O)c1ccc(C2CC2)cn1

| bond | radicals formed | enthalpy of homolysis (kcal/mol) |
| --- | --- | --- |
| C-O | [CH3] + [O]C(=O)c1ccc(C2CC2)cn1 | 85.9 |
| C-H | COC(=O)c1ccc([C]2CC2)cn1 + [H] | 96.0 |
| C-H | [CH2]OC(=O)c1ccc(C2CC2)cn1 + [H] | 97.8 |
| C-O | C[O] + O=[C]c1ccc(C2CC2)cn1 | 99.0 |
| C-C | CO[C]=O + [c]1ccc(C2CC2)cn1 | 99.8 |
| C-H | COC(=O)c1ccc(C2CC2)[c]n1 + [H] | 104.9 |
| C-H | COC(=O)c1ccc(C2[CH]C2)cn1 + [H] | 107.3 |
| C-H | COC(=O)c1c[c]c(C2CC2)cn1 + [H] | 110.5 |
| C-C | COC(=O)c1cc[c]cn1 + [CH]1CC1 | 112.9 |
| C-H | COC(=O)c1[c]cc(C2CC2)cn1 + [H] | 113.3 |

### C#CCNS(=O)(=O)c1cccc(SC)c1

| bond | radicals formed | enthalpy of homolysis (kcal/mol) |
| --- | --- | --- |
| C-S | C#CCNS(=O)(=O)c1cccc([S])c1 + [CH3] | 69.3 |
| N-S | C#CC[NH] + CSc1cccc([S](=O)=O)c1 | 74.6 |
| C-N | C#C[CH2] + CSc1cccc(S([NH])(=O)=O)c1 | 76.7 |
| C-H | C#C[CH]NS(=O)(=O)c1cccc(SC)c1 + [H] | 84.5 |
| C-S | C#CCN[S](=O)=O + CSc1c[c]ccc1 | 85.9 |
| C-S | C#CCNS(=O)(=O)c1c[c]ccc1 + C[S] | 87.5 |
| C-H | C#CCNS(=O)(=O)c1cccc(S[CH2])c1 + [H] | 94.8 |
| N-H | C#CC[N]S(=O)(=O)c1cccc(SC)c1 + [H] | 105.7 |
| C-H | C#CCNS(=O)(=O)c1c[c]cc(SC)c1 + [H] | 113.1 |
| C-H | C#CCNS(=O)(=O)c1[c]c(SC)ccc1 + [H] | 113.5 |
| C-H | C#CCNS(=O)(=O)c1cc[c]c(SC)c1 + [H] | 113.5 |
| C-H | C#CCNS(=O)(=O)c1[c]ccc(SC)c1 + [H] | 115.0 |
| C-C | [C]#C + [CH2]NS(=O)(=O)c1cccc(SC)c1 | 118.5 |
| C-H | [C]#CCNS(=O)(=O)c1cccc(SC)c1 + [H] | 133.7 |